Relaxed molecules, computed positions (bohr). Atoms in the order of the SMILES, hydrogens last

C=CN[C@H](Cl)C(=O)O

Positions:
C1 3.915 1.686 1.731
C2 2.798 -0.563 1.971
N3 0.554 -1.309 0.828
C4 -0.882 0.341 -0.621
Cl5 -2.425 2.915 1.184
C6 -3.061 -1.077 -1.809
O7 -3.921 -2.997 -0.958
O8 -3.904 0.073 -3.891
H9 5.720 1.997 2.624
H10 3.080 3.233 0.695
H11 3.657 -2.044 3.084
H12 -0.444 -2.705 1.652
H13 0.246 1.339 -2.013
H14 -5.338 -0.888 -4.483

CC#C/N=C/C=C/S

Positions:
C1 5.741 5.045 -0.055
C2 3.372 3.634 -0.135
C3 1.408 2.470 -0.205
N4 -0.883 1.370 -0.328
C5 -1.035 -1.031 0.029
C6 -3.442 -2.302 -0.084
C7 -3.611 -4.808 0.287
S8 -6.323 -6.660 0.229
H9 6.108 5.941 -1.872
H10 5.653 6.528 1.370
H11 7.331 3.820 0.390
H12 0.639 -2.172 0.427
H13 -5.086 -1.151 -0.474
H14 -1.925 -5.905 0.673
H15 -7.950 -4.784 -0.252

C=CO[C@H](/C=C/C(C)=O)CC(=O)O

Positions:
C1 -1.689 -3.869 3.313
C2 -3.104 -3.508 1.262
O3 -2.502 -2.222 -0.878
C4 -0.031 -1.165 -1.019
C5 0.146 1.192 0.541
C6 2.151 1.794 1.949
C7 2.396 4.160 3.424
C8 0.231 6.014 3.437
O9 4.327 4.564 4.601
C10 0.370 -0.588 -3.800
C11 0.487 -2.987 -5.327
O12 1.316 -4.967 -4.589
O13 -0.397 -2.648 -7.689
H14 0.190 -3.118 3.540
H15 -2.471 -4.976 4.834
H16 -4.992 -4.266 1.104
H17 1.356 -2.565 -0.409
H18 -1.471 2.446 0.418
H19 3.760 0.534 2.089
H20 0.725 7.597 4.642
H21 -1.484 5.114 4.137
H22 -0.150 6.688 1.530
H23 -1.129 0.628 -4.510
H24 2.164 0.397 -4.054
H25 -0.197 -4.246 -8.547

C#CC[C@H](Cl)CC(=C)C

Positions:
C1 -1.654 -3.498 5.602
C2 -0.037 -2.073 4.870
C3 1.916 -0.372 3.907
C4 1.799 -0.154 1.032
Cl5 4.464 1.677 0.012
C6 -0.640 1.055 0.112
C7 -0.869 1.242 -2.711
C8 -1.342 3.447 -3.835
C9 -0.570 -1.164 -4.180
H10 -3.071 -4.750 6.275
H11 3.771 -1.071 4.458
H12 1.694 1.503 4.736
H13 2.056 -2.014 0.195
H14 -2.177 -0.119 0.845
H15 -0.818 2.924 0.964
H16 -1.556 3.578 -5.864
H17 -1.523 5.171 -2.753
H18 -1.780 -2.650 -3.418
H19 -1.044 -0.881 -6.160
H20 1.374 -1.846 -4.085

CC#CCC(=C=O)Oc1ccccc1

Positions:
C1 4.764 -7.143 -0.224
C2 3.617 -4.912 -1.370
C3 2.665 -3.063 -2.298
C4 1.492 -0.792 -3.358
C5 2.177 1.551 -1.910
C6 3.502 3.412 -2.913
O7 4.688 5.027 -3.825
O8 1.601 1.706 0.639
C9 -0.898 2.147 1.241
C10 -1.563 1.663 3.738
C11 -4.028 2.086 4.517
C12 -5.832 2.979 2.819
C13 -5.138 3.458 0.337
C14 -2.665 3.054 -0.473
H15 3.411 -8.689 -0.132
H16 6.391 -7.773 -1.314
H17 5.393 -6.727 1.689
H18 2.057 -0.549 -5.326
H19 -0.561 -1.016 -3.349
H20 -0.139 0.959 5.019
H21 -4.545 1.711 6.456
H22 -7.752 3.299 3.433
H23 -6.517 4.161 -0.996
H24 -2.121 3.453 -2.398

CC(=O)[C@H]1CC1=O

Positions:
C1 2.287 1.038 2.934
C2 1.330 0.958 0.261
O3 2.536 1.758 -1.514
C4 -1.198 -0.239 -0.108
C5 -2.308 -0.162 -2.842
C6 -1.320 -2.495 -1.800
O7 -0.887 -4.696 -1.989
H8 4.190 1.799 2.972
H9 1.041 2.210 4.080
H10 2.261 -0.858 3.739
H11 -2.488 -0.216 1.479
H12 -4.329 0.060 -3.046
H13 -1.115 0.846 -4.166

COC(=O)C/C(=N\O)c1cccs1

Positions:
C1 -5.965 -1.294 -0.054
O2 -3.705 -0.765 1.341
C3 -2.751 1.541 0.957
O4 -3.692 3.098 -0.410
C5 -0.365 1.934 2.476
C6 1.578 -0.079 1.978
N7 2.357 -1.693 3.613
O8 1.171 -1.418 5.953
C9 2.701 -0.228 -0.534
C10 2.197 1.308 -2.566
C11 3.624 0.640 -4.738
C12 5.170 -1.378 -4.307
S13 4.918 -2.490 -1.280
H14 -6.490 -3.204 0.460
H15 -5.600 -1.154 -2.070
H16 -7.443 0.036 0.458
H17 -0.854 1.916 4.471
H18 0.385 3.779 1.977
H19 1.962 -2.724 6.931
H20 0.851 2.839 -2.514
H21 3.502 1.612 -6.527
H22 6.450 -2.273 -5.612

COOCCC(C)(C)C

Positions:
C1 -5.799 -3.772 -1.565
O2 -3.203 -4.375 -1.663
O3 -2.339 -4.216 0.946
C4 -0.101 -2.740 0.880
C5 -0.630 0.030 0.356
C6 1.702 1.752 0.281
C7 3.449 1.025 -1.901
C8 3.161 1.622 2.771
C9 0.788 4.459 -0.124
H10 -6.804 -5.064 -0.315
H11 -6.090 -1.829 -0.946
H12 -6.470 -4.010 -3.495
H13 0.690 -3.016 2.761
H14 1.194 -3.556 -0.503
H15 -1.612 0.171 -1.454
H16 -1.924 0.719 1.814
H17 4.255 -0.853 -1.649
H18 5.013 2.361 -2.039
H19 2.431 1.050 -3.694
H20 1.931 2.063 4.367
H21 4.709 2.983 2.766
H22 3.975 -0.244 3.084
H23 -0.265 4.621 -1.889
H24 2.382 5.763 -0.207
H25 -0.447 5.057 1.415